Geometry and vibrations, calculated (isolated molecules, Å, at the energy minimum)

**O=S(=O)(Nc1ccc2ccccc2c1)c1cccc(Br)c1C(F)F, C17H12BrF2NO2S**

Frequencies (harmonic, cm-1): 14, 21, 35, 47, 60, 84, 101, 144, 158, 176, 186, 193, 220, 237, 253, 281, 307, 332, 338, 359, 386, 401, 428, 474, 481, 500, 514, 530, 541, 562, 571, 581, 596, 628, 643, 664, 680, 755, 756, 770, 778, 781, 784, 810, 830, 857, 865, 884, 907, 940, 946, 972, 979, 987, 999, 1008, 1038, 1065, 1092, 1099, 1138, 1148, 1160, 1173, 1180, 1196, 1207, 1229, 1237, 1241, 1282, 1291, 1304, 1324, 1395, 1403, 1410, 1418, 1434, 1448, 1469, 1487, 1495, 1506, 1557, 1609, 1625, 1625, 1645, 1680, 3172, 3176, 3179, 3182, 3183, 3195, 3202, 3208, 3217, 3223, 3231, 3552
Zero-point energy: 679.9 kJ/mol
Entropy at 298.15 K (vibrations below 60 cm^-1 counted as 60): 616.7 J/(mol K)
Rotational constants (GHz): 0.243, 0.159, 0.118

36
O=S(=O)(Nc1ccc2ccccc2c1)c1cccc(Br)c1C(F)F
O 0.208 0.709 4.177
S 0.518 -0.086 3.034
O 1.261 -1.291 3.161
N -0.931 -0.455 2.339
C -0.927 -1.033 1.032
C -0.428 -2.346 0.867
C -0.404 -2.905 -0.382
C -0.886 -2.198 -1.513
C -0.871 -2.761 -2.812
C -1.342 -2.051 -3.886
C -1.850 -0.744 -3.708
C -1.881 -0.176 -2.461
C -1.401 -0.889 -1.334
C -1.400 -0.318 -0.039
C 1.340 0.891 1.787
C 2.368 0.246 1.110
C 2.974 0.864 0.025
C 2.530 2.104 -0.401
C 1.496 2.742 0.276
Br 0.933 4.395 -0.440
C 0.892 2.167 1.397
C -0.213 2.872 2.147
F -1.343 2.912 1.374
F 0.129 4.149 2.430
H -1.581 0.313 2.446
H -0.070 -2.883 1.732
H -0.022 -3.908 -0.517
H -0.481 -3.762 -2.943
H -1.327 -2.488 -4.874
H -2.217 -0.193 -4.562
H -2.268 0.825 -2.320
H -1.764 0.694 0.096
H 2.672 -0.736 1.437
H 3.778 0.369 -0.500
H 2.971 2.585 -1.261
H -0.463 2.388 3.083

**O=S(=O)(Nc1ccc2ccccc2c1)c1ccccc1, C16H13NO2S**

Frequencies (harmonic, cm-1): 20, 21, 41, 81, 100, 145, 188, 190, 231, 266, 290, 319, 348, 388, 406, 408, 435, 473, 479, 512, 530, 531, 571, 585, 621, 629, 642, 662, 702, 738, 754, 766, 770, 781, 783, 829, 854, 864, 880, 895, 939, 948, 970, 979, 988, 997, 997, 1014, 1016, 1038, 1046, 1099, 1118, 1148, 1160, 1173, 1176, 1195, 1197, 1211, 1242, 1283, 1292, 1322, 1325, 1347, 1395, 1408, 1418, 1442, 1480, 1488, 1506, 1516, 1556, 1625, 1631, 1636, 1646, 1680, 3165, 3175, 3178, 3182, 3187, 3194, 3197, 3204, 3207, 3211, 3215, 3226, 3560
Zero-point energy: 671.6 kJ/mol
Entropy at 298.15 K (vibrations below 60 cm^-1 counted as 60): 527.0 J/(mol K)
Rotational constants (GHz): 0.548, 0.226, 0.187

33
O=S(=O)(Nc1ccc2ccccc2c1)c1ccccc1
O 4.032 1.394 1.062
S 2.795 0.739 1.331
O 2.567 0.009 2.532
N 2.590 -0.317 0.073
C 1.352 -1.006 -0.066
C 0.989 -1.969 0.905
C -0.199 -2.638 0.784
C -1.066 -2.403 -0.313
C -2.294 -3.094 -0.460
C -3.110 -2.847 -1.534
C -2.733 -1.898 -2.511
C -1.549 -1.217 -2.394
C -0.687 -1.453 -1.294
C 0.532 -0.751 -1.136
C 1.489 1.906 1.155
C 1.719 3.081 0.444
C 0.668 3.970 0.253
C -0.594 3.677 0.762
C -0.811 2.501 1.471
C 0.233 1.607 1.675
H 2.920 0.111 -0.782
H 1.658 -2.155 1.731
H -0.482 -3.375 1.524
H -2.577 -3.820 0.290
H -4.045 -3.379 -1.639
H -3.383 -1.711 -3.354
H -1.257 -0.490 -3.141
H 0.808 0.001 -1.867
H 2.710 3.292 0.069
H 0.835 4.891 -0.286
H -1.408 4.371 0.610
H -1.791 2.280 1.869
H 0.088 0.694 2.235

**O=S(=O)(Nc1ccc2ccccc2c1)c1ccncn1, C14H11N3O2S**

Frequencies (harmonic, cm-1): 20, 22, 44, 80, 108, 142, 166, 189, 236, 266, 281, 312, 337, 365, 396, 404, 420, 479, 497, 513, 529, 537, 571, 592, 629, 652, 661, 679, 756, 762, 769, 777, 783, 789, 830, 859, 864, 882, 897, 946, 971, 980, 984, 987, 998, 1005, 1022, 1038, 1087, 1148, 1155, 1160, 1174, 1178, 1195, 1213, 1237, 1242, 1283, 1291, 1320, 1332, 1395, 1410, 1417, 1421, 1449, 1486, 1491, 1506, 1558, 1599, 1611, 1625, 1646, 1681, 3171, 3175, 3179, 3184, 3186, 3194, 3201, 3207, 3226, 3234, 3555
Zero-point energy: 609.2 kJ/mol
Entropy at 298.15 K (vibrations below 60 cm^-1 counted as 60): 526.0 J/(mol K)
Rotational constants (GHz): 0.543, 0.224, 0.188

31
O=S(=O)(Nc1ccc2ccccc2c1)c1ccncn1
O 3.179 -1.754 -0.038
S 2.351 -1.956 1.102
O 2.781 -2.717 2.223
N 1.892 -0.498 1.692
C 1.229 0.434 0.838
C 1.925 0.982 -0.264
C 1.298 1.892 -1.072
C -0.030 2.314 -0.813
C -0.691 3.260 -1.633
C -1.976 3.649 -1.356
C -2.658 3.108 -0.244
C -2.042 2.191 0.569
C -0.715 1.772 0.304
C -0.060 0.813 1.114
C 0.828 -2.664 0.494
C 0.735 -3.148 -0.796
C -0.503 -3.674 -1.149
N -1.535 -3.705 -0.306
C -1.317 -3.197 0.908
N -0.182 -2.669 1.360
H 1.434 -0.634 2.584
H 2.941 0.670 -0.453
H 1.824 2.316 -1.917
H -0.163 3.671 -2.484
H -2.472 4.372 -1.988
H -3.671 3.421 -0.034
H -2.562 1.776 1.422
H -0.588 0.373 1.951
H 1.573 -3.108 -1.474
H -0.675 -4.078 -2.138
H -2.151 -3.212 1.597

**O=S(=O)(Nc1ccc2cccnc2c1)C1CCCCC1, C15H18N2O2S**

Frequencies (harmonic, cm-1): 21, 26, 48, 86, 114, 121, 161, 188, 229, 233, 246, 259, 290, 311, 353, 386, 404, 420, 437, 462, 481, 494, 521, 522, 541, 566, 584, 622, 647, 676, 761, 779, 781, 788, 797, 804, 840, 852, 866, 877, 895, 911, 914, 942, 953, 970, 977, 988, 999, 1030, 1049, 1054, 1071, 1098, 1123, 1138, 1161, 1164, 1185, 1197, 1211, 1233, 1248, 1266, 1290, 1294, 1305, 1312, 1329, 1332, 1356, 1369, 1377, 1386, 1390, 1396, 1405, 1422, 1435, 1478, 1490, 1493, 1495, 1500, 1504, 1514, 1548, 1616, 1643, 1672, 3022, 3024, 3029, 3032, 3040, 3045, 3083, 3083, 3087, 3093, 3108, 3164, 3181, 3182, 3184, 3210, 3228, 3574
Zero-point energy: 826.0 kJ/mol
Entropy at 298.15 K (vibrations below 60 cm^-1 counted as 60): 545.7 J/(mol K)
Rotational constants (GHz): 0.543, 0.190, 0.166

38
O=S(=O)(Nc1ccc2cccnc2c1)C1CCCCC1
O 1.867 -0.867 3.221
S 1.244 -1.285 2.006
O 1.058 -2.668 1.711
N 2.183 -0.630 0.811
C 1.759 -0.595 -0.540
C 1.342 -1.789 -1.181
C 0.953 -1.752 -2.493
C 0.979 -0.544 -3.232
C 0.597 -0.458 -4.588
C 0.656 0.756 -5.219
C 1.098 1.881 -4.486
N 1.468 1.847 -3.225
C 1.414 0.641 -2.591
C 1.793 0.592 -1.231
C -0.341 -0.485 1.845
C -0.227 1.026 2.020
C -1.605 1.672 1.893
C -2.593 1.070 2.886
C -2.686 -0.441 2.712
C -1.316 -1.101 2.848
H 2.611 0.225 1.137
H 1.341 -2.712 -0.622
H 0.635 -2.661 -2.987
H 0.264 -1.347 -5.108
H 0.373 0.869 -6.255
H 1.147 2.848 -4.971
H 2.109 1.514 -0.759
H -0.663 -0.724 0.826
H 0.195 1.233 3.005
H 0.448 1.445 1.272
H -1.517 2.748 2.045
H -1.978 1.524 0.875
H -3.575 1.526 2.761
H -2.262 1.296 3.904
H -3.370 -0.869 3.446
H -3.097 -0.667 1.724
H -0.927 -0.942 3.857
H -1.383 -2.176 2.686

**O=S(=O)(Nc1ccc2ccncc2c1)c1ncn[nH]1, C11H9N5O2S**

Frequencies (harmonic, cm-1): 23, 26, 51, 78, 105, 153, 165, 187, 244, 278, 291, 350, 357, 398, 418, 439, 480, 504, 519, 526, 566, 603, 625, 653, 666, 678, 703, 731, 771, 789, 799, 813, 860, 872, 903, 909, 946, 952, 972, 982, 986, 994, 1034, 1055, 1123, 1158, 1169, 1195, 1209, 1222, 1237, 1274, 1280, 1297, 1305, 1335, 1368, 1392, 1402, 1426, 1448, 1473, 1483, 1489, 1541, 1547, 1620, 1633, 1678, 3148, 3177, 3184, 3190, 3201, 3221, 3280, 3555, 3651
Zero-point energy: 534.5 kJ/mol
Entropy at 298.15 K (vibrations below 60 cm^-1 counted as 60): 512.7 J/(mol K)
Rotational constants (GHz): 0.661, 0.239, 0.205

28
O=S(=O)(Nc1ccc2ccncc2c1)c1ncn[nH]1
O -1.290 1.479 -2.848
S -0.256 2.241 -2.234
O 0.089 3.548 -2.660
N -0.556 2.340 -0.631
C -0.774 1.134 0.104
C -1.998 0.445 -0.070
C -2.243 -0.704 0.633
C -1.286 -1.203 1.551
C -1.474 -2.374 2.320
C -0.489 -2.776 3.182
N 0.687 -2.112 3.354
C 0.870 -1.023 2.648
C -0.072 -0.502 1.724
C 0.178 0.670 0.975
C 1.164 1.205 -2.334
N 2.319 1.394 -1.732
C 3.020 0.294 -2.114
N 2.363 -0.547 -2.899
N 1.168 0.056 -3.022
H 0.094 2.986 -0.201
H -2.724 0.845 -0.762
H -3.177 -1.232 0.504
H -2.388 -2.944 2.227
H -0.609 -3.668 3.781
H 1.809 -0.498 2.791
H 1.123 1.189 1.083
H 4.034 0.105 -1.809
H 0.419 -0.347 -3.560

**O=S(=O)(Nc1ccc2ccnnc2c1)C1(F)CCCC1, C13H14FN3O2S**

Frequencies (harmonic, cm-1): 24, 31, 43, 50, 94, 126, 156, 188, 210, 229, 254, 273, 281, 321, 347, 365, 397, 421, 444, 466, 474, 514, 526, 536, 567, 574, 603, 648, 662, 679, 726, 776, 794, 800, 820, 830, 851, 872, 879, 888, 908, 925, 958, 964, 981, 986, 993, 998, 1034, 1046, 1061, 1072, 1116, 1160, 1170, 1194, 1195, 1217, 1221, 1237, 1260, 1277, 1290, 1295, 1316, 1327, 1344, 1350, 1355, 1371, 1424, 1438, 1467, 1474, 1476, 1478, 1500, 1516, 1539, 1593, 1628, 1674, 3055, 3059, 3062, 3078, 3117, 3124, 3140, 3143, 3188, 3190, 3196, 3213, 3227, 3563
Zero-point energy: 693.4 kJ/mol
Entropy at 298.15 K (vibrations below 60 cm^-1 counted as 60): 547.3 J/(mol K)
Rotational constants (GHz): 0.625, 0.197, 0.179

34
O=S(=O)(Nc1ccc2ccnnc2c1)C1(F)CCCC1
O 2.357 3.124 -0.233
S 1.213 2.281 -0.308
O -0.054 2.768 -0.744
N 1.652 1.029 -1.280
C 0.762 -0.042 -1.564
C -0.434 0.231 -2.283
C -1.293 -0.784 -2.596
C -0.989 -2.120 -2.227
C -1.794 -3.233 -2.507
C -1.355 -4.459 -2.079
N -0.192 -4.651 -1.402
N 0.577 -3.637 -1.133
C 0.210 -2.384 -1.530
C 1.082 -1.321 -1.194
C 0.964 1.547 1.325
F 2.093 0.759 1.537
C 0.888 2.622 2.399
C 0.090 1.936 3.506
C -1.010 1.221 2.722
C -0.301 0.688 1.464
H 2.595 0.739 -1.057
H -0.646 1.250 -2.566
H -2.204 -0.581 -3.142
H -2.728 -3.126 -3.041
H -1.920 -5.362 -2.256
H 1.980 -1.547 -0.636
H 1.883 2.961 2.671
H 0.324 3.471 2.006
H 0.722 1.212 4.022
H -0.294 2.638 4.242
H -1.775 1.943 2.432
H -1.497 0.428 3.285
H -0.931 0.742 0.581
H 0.024 -0.345 1.587